Calculated bond lengths and angles (gas phase, atoms numbered as in the SMILES, hydrogens last):

C1CC[C@@H]2CNC[C@@H](C[C@@H]3CCNC3)CC[C@@H]2C1

bond	length (Å)
C1-C2	1.524
C2-C3	1.524
C3-C4	1.528
C4-C5	1.526
C5-N6	1.460
N6-C7	1.454
C7-C8	1.531
C8-C9	1.533
C9-C10	1.522
C10-C11	1.547
C11-C12	1.538
C12-N13	1.463
N13-C14	1.458
C8-C15	1.536
C15-C16	1.539
C16-C17	1.540
C17-C18	1.533
C18-C1	1.525
C17-C4	1.537
C14-C10	1.528

angle	value (degrees)
C2-C1-C18	110.2
C1-C2-C3	110.5
C2-C3-C4	112.3
C3-C4-C5	109.9
C3-C4-C17	112.4
C5-C4-C17	112.2
C4-C5-N6	112.2
C5-N6-C7	114.6
N6-C7-C8	113.2
C7-C8-C9	109.6
C7-C8-C15	113.9
C9-C8-C15	109.6
C8-C9-C10	115.6
C9-C10-C11	114.4

C1CC[C@@H]2CNC[C@@H](C[C@@H]3CCNC3)CC[C@H]2C1

bond	length (Å)
C1-C2	1.522
C2-C3	1.522
C3-C4	1.531
C4-C5	1.532
C5-N6	1.453
N6-C7	1.459
C7-C8	1.530
C8-C9	1.532
C9-C10	1.529
C10-C11	1.539
C11-C12	1.525
C12-N13	1.464
N13-C14	1.470
C8-C15	1.533
C15-C16	1.538
C16-C17	1.538
C17-C18	1.533
C18-C1	1.522
C17-C4	1.533
C14-C10	1.558

angle	value (degrees)
C2-C1-C18	110.7
C1-C2-C3	110.4
C2-C3-C4	112.6
C3-C4-C5	107.8
C3-C4-C17	110.4
C5-C4-C17	114.9
C4-C5-N6	119.6
C5-N6-C7	117.1
N6-C7-C8	115.3
C7-C8-C9	111.8
C7-C8-C15	115.3
C9-C8-C15	108.9
C8-C9-C10	116.2
C9-C10-C11	112.1

C1CC[C@@H]2CNC[C@@H]2CC1

bond	length (Å)
C1-C2	1.524
C2-C3	1.529
C3-C4	1.523
C4-C5	1.533
C5-N6	1.458
N6-C7	1.458
C7-C8	1.533
C8-C9	1.523
C9-C10	1.529
C10-C1	1.524
C8-C4	1.559

angle	value (degrees)
C2-C1-C10	115.4
C1-C2-C3	114.4
C2-C3-C4	114.8
C3-C4-C5	111.7
C3-C4-C8	117.6
C5-C4-C8	103.8
C4-C5-N6	103.4
C5-N6-C7	103.4
N6-C7-C8	103.4
C7-C8-C9	111.8
C7-C8-C4	103.7
C9-C8-C4	117.6
C8-C9-C10	114.9
C9-C10-C1	114.5

C1CC[C@@H]2CNC[C@@H]2SC1

bond	length (Å)
C1-C2	1.526
C2-C3	1.533
C3-C4	1.520
C4-C5	1.526
C5-N6	1.459
N6-C7	1.460
C7-C8	1.539
C8-S9	1.805
S9-C10	1.808
C10-C1	1.521
C8-C4	1.555

angle	value (degrees)
C2-C1-C10	115.7
C1-C2-C3	115.2
C2-C3-C4	114.9
C3-C4-C5	113.1
C3-C4-C8	118.0
C5-C4-C8	103.0
C4-C5-N6	102.4
C5-N6-C7	103.9
N6-C7-C8	103.5
C7-C8-S9	107.8
C7-C8-C4	104.6
S9-C8-C4	117.4
C8-S9-C10	100.4
S9-C10-C1	115.1